Conformers (computed, isolated molecules, atoms numbered as in the SMILES, hydrogens last, ±0.4 kJ/mol)

CC(=O)OC1=C[C@H](c2ccc(Cl)cc2)C1

| conformer | shape | relative energy (kJ/mol) |
| --- | --- | --- |
| 1 | C1-C2-O4-C5 -178°; C2-O4-C5-C6 3°; C6-C7-C8-C9 -31° | 0.0 |
| 2 | C1-C2-O4-C5 175°; C2-O4-C5-C6 134°; C6-C7-C8-C9 -45° | 4.2 |
| 3 | C1-C2-O4-C5 -178°; C2-O4-C5-C6 -175°; C6-C7-C8-C9 147° | 5.2 |
| 4 | C1-C2-O4-C5 -179°; C2-O4-C5-C6 -180°; C6-C7-C8-C9 154° | 5.2 |
| 5 | C1-C2-O4-C5 -176°; C2-O4-C5-C6 -175°; C6-C7-C8-C9 143° | 5.3 |

CC(=O)OC1=C[C@H](c2ccco2)C1

| conformer | shape | relative energy (kJ/mol) |
| --- | --- | --- |
| 1 | C1-C2-O4-C5 180°; C2-O4-C5-C6 2°; C6-C7-C8-C9 -4° | 0.0 |
| 2 | C1-C2-O4-C5 180°; C2-O4-C5-C6 0°; C6-C7-C8-C9 131° | 1.9 |
| 3 | C1-C2-O4-C5 179°; C2-O4-C5-C6 172°; C6-C7-C8-C9 -6° | 5.6 |

CC(=O)O[C@H]1C=C(Cc2ccccc2)C1

| conformer | shape | relative energy (kJ/mol) |
| --- | --- | --- |
| 1 | C1-C2-O4-C5 180°; C2-O4-C5-C6 76°; C6-C7-C8-C9 -120°; C7-C8-C9-C10 76° | 0.0 |
| 2 | C1-C2-O4-C5 179°; C2-O4-C5-C6 74°; C6-C7-C8-C9 119°; C7-C8-C9-C10 105° | 0.4 |
| 3 | C1-C2-O4-C5 180°; C2-O4-C5-C6 -174°; C6-C7-C8-C9 121°; C7-C8-C9-C10 100° | 0.6 |
| 4 | C1-C2-O4-C5 180°; C2-O4-C5-C6 -175°; C6-C7-C8-C9 123°; C7-C8-C9-C10 93° | 0.6 |
| 5 | C1-C2-O4-C5 179°; C2-O4-C5-C6 -175°; C6-C7-C8-C9 -123°; C7-C8-C9-C10 -97° | 0.8 |

CC(=O)O[C@H]1C=C(N)C1

| conformer | shape | relative energy (kJ/mol) |
| --- | --- | --- |
| 1 | C1-C2-O4-C5 -179°; C2-O4-C5-C6 -174°; C6-C7-N8-H15 156° | 0.0 |
| 2 | C1-C2-O4-C5 175°; C2-O4-C5-C6 -55°; C6-C7-N8-H15 153° | 13.0 |
| 3 | C1-C2-O4-C5 4°; C2-O4-C5-C6 82°; C6-C7-N8-H15 156° | 27.3 |

18
CC(=O)O[C@H]1C=C(N)C1 conformer 1, 0.0 kJ/mol
C -3.0709 0.5074 1.0551
C -1.6757 0.9389 0.7122
O -1.3549 2.0483 0.3658
O -0.8089 -0.0794 0.8362
C 0.5620 0.2581 0.5539
C 1.4686 -0.9336 0.5587
C 1.8081 -0.7576 -0.7339
N 2.7301 -1.2941 -1.5967
C 0.9033 0.4300 -0.9519
H -3.1029 0.1656 2.0875
H -3.7504 1.3406 0.9167
H -3.3637 -0.3276 0.4227
H 0.8377 1.1093 1.1729
H 1.7752 -1.6122 1.3386
H 2.4987 -1.2264 -2.5721
H 3.1051 -2.1917 -1.3419
H 0.0496 0.2566 -1.6059
H 1.3890 1.3677 -1.2179

18
CC(=O)O[C@H]1C=C(N)C1 conformer 2, 13.0 kJ/mol
C 2.6227 0.0305 -1.8301
C 1.4187 -0.1777 -0.9553
O 0.8779 -1.2379 -0.7729
O 1.0442 0.9869 -0.3985
C -0.1581 1.0590 0.3961
C -1.4626 0.5992 -0.1860
C -1.6956 -0.2322 0.8471
N -2.7554 -0.9831 1.2935
C -0.3834 0.0264 1.5418
H 3.4430 0.4276 -1.2356
H 2.9089 -0.9145 -2.2773
H 2.3936 0.7599 -2.6040
H -0.1364 2.0879 0.7476
H -2.0209 0.9021 -1.0581
H -2.4992 -1.7986 1.8233
H -3.4622 -1.1798 0.6047
H 0.3107 -0.8094 1.5207
H -0.4460 0.4538 2.5429

18
CC(=O)O[C@H]1C=C(N)C1 conformer 3, 27.3 kJ/mol
C -1.5154 0.8831 2.0697
C -0.1296 1.4455 1.8861
O 0.2567 2.4359 2.4446
O 0.7143 0.7850 1.0643
C 0.2590 -0.3639 0.3369
C -0.4976 -0.1215 -0.9434
C 0.4870 -0.6526 -1.6954
N 0.6516 -0.9981 -3.0098
C 1.4086 -0.9308 -0.5349
H -2.0739 1.5669 2.6981
H -1.4673 -0.0927 2.5514
H -2.0218 0.7570 1.1153
H -0.1684 -1.0867 1.0314
H -1.4807 0.2686 -1.1577
H 1.6008 -1.0226 -3.3385
H 0.0146 -0.5781 -3.6644
H 2.3063 -0.3171 -0.4909
H 1.6559 -1.9780 -0.3629

CC(=O)O[C@H]1C=C(c2ccc(C#N)cc2)C1

| conformer | shape | relative energy (kJ/mol) |
| --- | --- | --- |
| 1 | C1-C2-O4-C5 -179°; C2-O4-C5-C6 75°; C6-C7-C8-C9 179° | 0.0 |
| 2 | C1-C2-O4-C5 -180°; C2-O4-C5-C6 -174°; C6-C7-C8-C9 1° | 0.4 |
| 3 | C1-C2-O4-C5 180°; C2-O4-C5-C6 -175°; C6-C7-C8-C9 0° | 0.4 |
| 4 | C1-C2-O4-C5 177°; C2-O4-C5-C6 -51°; C6-C7-C8-C9 -2° | 11.5 |
| 5 | C1-C2-O4-C5 -2°; C2-O4-C5-C6 -179°; C6-C7-C8-C9 0° | 30.5 |

CC(=O)O[C@H]1C=C(c2ccc(F)cc2)C1

| conformer | shape | relative energy (kJ/mol) |
| --- | --- | --- |
| 1 | C1-C2-O4-C5 -179°; C2-O4-C5-C6 75°; C6-C7-C8-C9 -4° | 0.0 |
| 2 | C1-C2-O4-C5 -179°; C2-O4-C5-C6 -174°; C6-C7-C8-C9 179° | 0.2 |